Calculated reaction enthalpies from bond strengths (isolated molecules, 298.15 K, bond dissociation enthalpies in kcal/mol, machine-learned potential, ±0.5 kcal/mol):

CCOc1cccc(N(C)C)c1 + chlorine (ClCl) → CCOc1cccc(N(C)CCl)c1 + hydrogen chloride (Cl): ΔH -33.3 kcal/mol
  broken: C-H in CCOc1cccc(N(C)C)c1 90.2, Cl-Cl in chlorine (ClCl) 57.8
  formed: C-Cl in CCOc1cccc(N(C)CCl)c1 78.3, H-Cl in hydrogen chloride (Cl) 103.0

C=CC=CC(=O)C(=O)O + hydrogen sulfide (S) → C=CC=CC(=O)S + formic acid (O=CO): ΔH 0.0 kcal/mol
  broken: C-C in C=CC=CC(=O)C(=O)O 81.4, S-H in hydrogen sulfide (S) 90.9
  formed: C-S in C=CC=CC(=O)S 73.9, C-H in formic acid (O=CO) 98.4

CC(C)(C)c1nc[nH]n1 + hydrogen chloride (Cl) → CC(C)(C)c1n[nH]c(Cl)n1 + hydrogen ([H][H]): ΔH 16.4 kcal/mol
  broken: C-H in CC(C)(C)c1nc[nH]n1 118.0, Cl-H in hydrogen chloride (Cl) 103.0
  formed: C-Cl in CC(C)(C)c1n[nH]c(Cl)n1 100.5, H-H in hydrogen ([H][H]) 104.1

N#CCC(=O)OCBr + water (O) → N#CC(O)C(=O)OCBr + hydrogen ([H][H]): ΔH 23.4 kcal/mol
  broken: C-H in N#CCC(=O)OCBr 90.8, O-H in water (O) 118.6
  formed: C-O in N#CC(O)C(=O)OCBr 81.9, H-H in hydrogen ([H][H]) 104.1